**Calculated isomers of C13H25FOP2S (isolated molecules, 298.15 K, machine-learned potential, ±3 kJ/mol)**

| isomer | ΔH relative to the lowest isomer listed (kJ/mol) |
| --- | --- |
| CP(C)[C@H]1CCC[C@@]2(F)[C@@H](P(C)C)SCC[C@@]12O | 0.0 |
| CP(C)[C@H]1CCS[C@@]2([P@](C)CF)CCOCC[C@H]12 | 144.2 |